# Computed geometry (gas phase, Å, at the energy minimum)

## O=S(=O)(Nc1cnncn1)c1nccs1, C6H5N5O2S2

Rotational constants (GHz): 0.762, 0.409, 0.343

20
O=S(=O)(Nc1cnncn1)c1nccs1
O -0.7081 -2.6143 0.3368
S 0.3011 -1.8455 0.9794
O 1.1586 -2.3841 1.9700
N -0.3990 -0.5392 1.6901
C -1.2069 0.3873 1.0369
C -1.9875 0.0930 -0.0947
N -2.7269 1.0290 -0.6654
N -2.7445 2.2592 -0.1443
C -2.0099 2.4732 0.9375
N -1.2202 1.5954 1.5653
C 1.2588 -1.1453 -0.3229
N 2.1306 -0.2012 -0.1190
C 2.7092 0.1495 -1.3064
C 2.2591 -0.5374 -2.4004
S 1.0621 -1.6629 -1.9452
H 0.1739 -0.1308 2.4186
H -2.0227 -0.8917 -0.5334
H -2.0522 3.4724 1.3466
H 3.4593 0.9230 -1.3226
H 2.5652 -0.4296 -3.4268

## C#CCC(=O)C(=O)CF, C6H5FO2

Rotational constants (GHz): 5.145, 0.767, 0.673

14
C#CCC(=O)C(=O)CF
C -0.6309 0.1889 3.5199
C -0.3460 0.5300 2.4017
C 0.0004 0.9378 1.0500
C -0.0498 -0.1969 0.0521
O -0.3377 -1.3412 0.3042
C 0.3033 0.1827 -1.3896
O 0.6021 1.3124 -1.6814
C 0.2448 -0.9587 -2.3774
F 0.5752 -0.5148 -3.6264
H -0.8775 -0.1135 4.5070
H 1.0027 1.3698 1.0107
H -0.6624 1.7270 0.6892
H -0.7609 -1.3801 -2.3901
H 0.9367 -1.7434 -2.0700

## O=[N+]([O-])C[C@H](O)CCl, C3H6ClNO3

Rotational constants (GHz): 2.936, 0.933, 0.755

14
O=[N+]([O-])C[C@H](O)CCl
O 2.4475 1.8335 -0.2945
N 1.2754 1.5349 -0.4098
O 0.4344 2.2054 -0.9996
C 0.8354 0.2608 0.2429
C -0.5396 -0.1756 -0.2216
O -1.5485 0.6916 0.2452
C -0.8889 -1.5338 0.3572
Cl 0.1820 -2.8020 -0.2848
H 1.6068 -0.4685 0.0156
H 0.8330 0.4712 1.3112
H -0.5487 -0.2413 -1.3126
H -1.3874 1.5444 -0.1714
H -1.9068 -1.7869 0.0825
H -0.7947 -1.5336 1.4397

## COC1(N(N)C(N)=O)CCC1, C6H13N3O2

Rotational constants (GHz): 1.674, 0.891, 0.869

24
COC1(N(N)C(N)=O)CCC1
C -1.1482 -0.9964 -1.6435
O 0.1451 -0.4314 -1.4917
C 0.5037 -0.1473 -0.1514
N -0.3511 0.8661 0.4168
N -0.3092 2.1233 -0.2224
C -1.5118 0.5419 1.1060
N -2.3012 1.6106 1.4108
O -1.7610 -0.5973 1.4594
C 0.8213 -1.4028 0.6842
C 2.2883 -1.2845 0.2171
C 2.0053 0.1860 -0.1692
H -1.2353 -1.2815 -2.6877
H -1.9300 -0.2731 -1.4020
H -1.2833 -1.8697 -1.0063
H -0.3044 1.9622 -1.2253
H 0.5684 2.5683 0.0171
H -3.2098 1.3823 1.7651
H -2.1560 2.4673 0.9102
H 0.7037 -1.1951 1.7434
H 0.2647 -2.3012 0.4392
H 2.4915 -1.8952 -0.6582
H 3.0577 -1.4547 0.9648
H 2.2589 0.8697 0.6398
H 2.3928 0.5525 -1.1163